## Electron affinities of radicals (computed, isolated molecules, 298.15 K, from a machine-learned potential, ±2 kJ/mol)

radical: anion | electron affinity (kJ/mol)
- O=C([CH]Cc1ccccc1)Nc1cccc(F)c1: O=C([CH-]Cc1ccccc1)Nc1cccc(F)c1 | 203.6
- COC(=O)c1cc2cccc([O])c2[nH]1: COC(=O)c1cc2cccc([O-])c2[nH]1 | 227.6
- [CH2]C(=O)Nc1cnc(C=O)cn1: [CH2-]C(=O)Nc1cnc(C=O)cn1 | 252.3
- C#CC[N]C(N)=O: C#CC[N-]C(N)=O | 259.8
- C#CCNC([NH])=O: C#CCNC([NH-])=O | 266.2
- COC(=O)C1=Cc2cccc(O)c2[N]1: COC(=O)c1cc2cccc(O)c2[n-]1 | 282.4
- O=C(CCc1ccccc1)[N]c1cccc(F)c1: O=C(CCc1ccccc1)[N-]c1cccc(F)c1 | 289.5
- COC(=O)c1nc(OC2CC(F)(C(F)(F)F)C2)nnc1[S]: COC(=O)c1nc(OC2CC(F)(C(F)(F)F)C2)nnc1[S-] | 331.4
- CC(=O)[N]c1cnc(C=O)cn1: CC(=O)[N-]c1cnc(C=O)cn1 | 337.3
- [C]#CCNC(N)=O: [C-]#CCNC(N)=O | 342.3